Molecules in contact, calculated (gas phase, best geometry found, against the relaxed molecules far apart, ±0.1 kcal/mol)

pair: binding energy (kcal/mol), closest contact
O/N=C/Br with C=C (ethylene): 4.4, H···C 2.38 Å
C=CCN=C=S with CC(C)=O (acetone): 6.9, H···O 2.52 Å

12
O/N=C/Br and C=C, binding energy 4.4 kcal/mol
O -0.841 -0.858 0.929
N -1.313 0.306 0.323
C -2.513 0.524 0.667
Br -3.379 2.034 -0.011
H 0.065 -0.902 0.596
H -3.088 -0.105 1.335
C 1.663 -0.573 -1.136
C 2.027 0.236 -0.140
H 2.266 -1.423 -1.422
H 0.753 -0.395 -1.693
H 1.420 1.087 0.136
H 2.939 0.070 0.415

21
C=CCN=C=S and CC(C)=O, binding energy 6.9 kcal/mol
C -0.005 2.362 -3.003
C 0.095 1.530 -1.969
C 0.444 0.083 -2.126
N -0.613 -0.765 -1.636
C -1.499 -0.950 -0.874
S -2.703 -1.304 0.101
H -0.239 3.406 -2.862
H 0.150 2.018 -4.017
H -0.058 1.869 -0.953
H 0.617 -0.163 -3.171
H 1.336 -0.157 -1.549
C 0.701 -1.910 1.749
C 0.509 -0.417 1.766
C -0.324 0.141 2.888
O 0.988 0.298 0.908
H 1.315 -2.199 0.902
H 1.170 -2.236 2.678
H -0.273 -2.396 1.684
H -1.344 -0.229 2.784
H -0.322 1.225 2.852
H 0.055 -0.205 3.849